# Effects of one substituent, calculated (gas phase, 298.15 K, machine-learned potential, ±2 kJ/mol)

## Bond dissociation enthalpy

{"substituent": "ethynyl", "molecule": "C#CCN(C)C(=O)CN", "product": "C#C[CH]N(C)C(=O)CN + [H]", "bond_dissociation_enthalpy_kj_per_mol": 341}
{"substituent": "vinyl", "molecule": "C=CCN(C)C(=O)CN", "product": "C=C[CH]N(C)C(=O)CN + [H]", "bond_dissociation_enthalpy_kj_per_mol": 346}
{"substituent": "acetyl", "molecule": "CC(=O)CN(C)C(=O)CN", "product": "CC(=O)[CH]N(C)C(=O)CN + [H]", "bond_dissociation_enthalpy_kj_per_mol": 355}
{"substituent": "cyano", "molecule": "CN(CC#N)C(=O)CN", "product": "CN([CH]C#N)C(=O)CN + [H]", "bond_dissociation_enthalpy_kj_per_mol": 359}
{"substituent": "trimethylsilyl", "molecule": "CN(C[Si](C)(C)C)C(=O)CN", "product": "CN([CH][Si](C)(C)C)C(=O)CN + [H]", "bond_dissociation_enthalpy_kj_per_mol": 368}
{"substituent": "carboxy", "molecule": "CN(CC(=O)O)C(=O)CN", "product": "CN([CH]C(=O)O)C(=O)CN + [H]", "bond_dissociation_enthalpy_kj_per_mol": 372}
{"substituent": "carbamoyl", "molecule": "CN(CC(N)=O)C(=O)CN", "product": "CN([CH]C(N)=O)C(=O)CN + [H]", "bond_dissociation_enthalpy_kj_per_mol": 384}
{"substituent": "H", "molecule": "CN(C)C(=O)CN", "product": "[CH2]N(C)C(=O)CN + [H]", "bond_dissociation_enthalpy_kj_per_mol": 385}
{"substituent": "methyl", "molecule": "CCN(C)C(=O)CN", "product": "C[CH]N(C)C(=O)CN + [H]", "bond_dissociation_enthalpy_kj_per_mol": 387}
{"substituent": "acetamido", "molecule": "CC(=O)NCN(C)C(=O)CN", "product": "CC(=O)N[CH]N(C)C(=O)CN + [H]", "bond_dissociation_enthalpy_kj_per_mol": 389}
{"substituent": "hydroxy", "molecule": "CN(CO)C(=O)CN", "product": "CN([CH]O)C(=O)CN + [H]", "bond_dissociation_enthalpy_kj_per_mol": 389}
{"substituent": "mercapto", "molecule": "CN(CS)C(=O)CN", "product": "CN([CH]S)C(=O)CN + [H]", "bond_dissociation_enthalpy_kj_per_mol": 391}
{"substituent": "isopropyl", "molecule": "CC(C)CN(C)C(=O)CN", "product": "CC(C)[CH]N(C)C(=O)CN + [H]", "bond_dissociation_enthalpy_kj_per_mol": 392}
{"substituent": "methoxy", "molecule": "COCN(C)C(=O)CN", "product": "CO[CH]N(C)C(=O)CN + [H]", "bond_dissociation_enthalpy_kj_per_mol": 395}
{"substituent": "hydroxymethyl", "molecule": "CN(CCO)C(=O)CN", "product": "CN([CH]CO)C(=O)CN + [H]", "bond_dissociation_enthalpy_kj_per_mol": 399}
{"substituent": "trifluoromethyl", "molecule": "CN(CC(F)(F)F)C(=O)CN", "product": "CN([CH]C(F)(F)F)C(=O)CN + [H]", "bond_dissociation_enthalpy_kj_per_mol": 403}
{"substituent": "aminomethyl", "molecule": "CN(CCN)C(=O)CN", "product": "CN([CH]CN)C(=O)CN + [H]", "bond_dissociation_enthalpy_kj_per_mol": 404}
{"substituent": "bromo", "molecule": "CN(CBr)C(=O)CN", "product": "CN([CH]Br)C(=O)CN + [H]", "bond_dissociation_enthalpy_kj_per_mol": 404}
{"substituent": "benzyl", "molecule": "CN(CCc1ccccc1)C(=O)CN", "product": "CN([CH]Cc1ccccc1)C(=O)CN + [H]", "bond_dissociation_enthalpy_kj_per_mol": 408}
{"substituent": "fluoro", "molecule": "CN(CF)C(=O)CN", "product": "CN([CH]F)C(=O)CN + [H]", "bond_dissociation_enthalpy_kj_per_mol": 416}

{"substituent": "tert-butyl", "molecule": "C=CCC(=O)N(C)CC(C)(C)C", "product": "C=CCC(=O)[N]CC(C)(C)C + [CH3]", "bond_dissociation_enthalpy_kj_per_mol": 365}
{"substituent": "hydroxymethyl", "molecule": "C=CCC(=O)N(C)CCO", "product": "C=CCC(=O)[N]CCO + [CH3]", "bond_dissociation_enthalpy_kj_per_mol": 369}
{"substituent": "dimethylamino", "molecule": "C=CCC(=O)N(C)CN(C)C", "product": "C=CCC(=O)[N]CN(C)C + [CH3]", "bond_dissociation_enthalpy_kj_per_mol": 370}
{"substituent": "isopropyl", "molecule": "C=CCC(=O)N(C)CC(C)C", "product": "C=CCC(=O)[N]CC(C)C + [CH3]", "bond_dissociation_enthalpy_kj_per_mol": 371}
{"substituent": "cyclopropyl", "molecule": "C=CCC(=O)N(C)CC1CC1", "product": "C=CCC(=O)[N]CC1CC1 + [CH3]", "bond_dissociation_enthalpy_kj_per_mol": 372}
{"substituent": "H", "molecule": "C=CCC(=O)N(C)C", "product": "C=CCC(=O)[N]C + [CH3]", "bond_dissociation_enthalpy_kj_per_mol": 372}
{"substituent": "methyl", "molecule": "C=CCC(=O)N(C)CC", "product": "C=CCC(=O)[N]CC + [CH3]", "bond_dissociation_enthalpy_kj_per_mol": 373}
{"substituent": "4-aminophenyl", "molecule": "C=CCC(=O)N(C)Cc1ccc(N)cc1", "product": "C=CCC(=O)[N]Cc1ccc(N)cc1 + [CH3]", "bond_dissociation_enthalpy_kj_per_mol": 376}
{"substituent": "phenyl", "molecule": "C=CCC(=O)N(C)Cc1ccccc1", "product": "C=CCC(=O)[N]Cc1ccccc1 + [CH3]", "bond_dissociation_enthalpy_kj_per_mol": 377}
{"substituent": "methoxycarbonyl", "molecule": "C=CCC(=O)N(C)CC(=O)OC", "product": "C=CCC(=O)[N]CC(=O)OC + [CH3]", "bond_dissociation_enthalpy_kj_per_mol": 379}
{"substituent": "acetoxy", "molecule": "C=CCC(=O)N(C)COC(C)=O", "product": "C=CCC(=O)[N]COC(C)=O + [CH3]", "bond_dissociation_enthalpy_kj_per_mol": 379}
{"substituent": "acetamido", "molecule": "C=CCC(=O)N(C)CNC(C)=O", "product": "C=CCC(=O)[N]CNC(C)=O + [CH3]", "bond_dissociation_enthalpy_kj_per_mol": 380}
{"substituent": "acetyl", "molecule": "C=CCC(=O)N(C)CC(C)=O", "product": "C=CCC(=O)[N]CC(C)=O + [CH3]", "bond_dissociation_enthalpy_kj_per_mol": 380}
{"substituent": "benzyl", "molecule": "C=CCC(=O)N(C)CCc1ccccc1", "product": "C=CCC(=O)[N]CCc1ccccc1 + [CH3]", "bond_dissociation_enthalpy_kj_per_mol": 380}
{"substituent": "carbamoyl", "molecule": "C=CCC(=O)N(C)CC(N)=O", "product": "C=CCC(=O)[N]CC(N)=O + [CH3]", "bond_dissociation_enthalpy_kj_per_mol": 381}
{"substituent": "fluoro", "molecule": "C=CCC(=O)N(C)CF", "product": "C=CCC(=O)[N]CF + [CH3]", "bond_dissociation_enthalpy_kj_per_mol": 384}
{"substituent": "carboxy", "molecule": "C=CCC(=O)N(C)CC(=O)O", "product": "C=CCC(=O)[N]CC(=O)O + [CH3]", "bond_dissociation_enthalpy_kj_per_mol": 385}
{"substituent": "methylsulfonyl", "molecule": "C=CCC(=O)N(C)CS(C)(=O)=O", "product": "C=CCC(=O)[N]CS(C)(=O)=O + [CH3]", "bond_dissociation_enthalpy_kj_per_mol": 386}
{"substituent": "nitro", "molecule": "C=CCC(=O)N(C)C[N+](=O)[O-]", "product": "C=CCC(=O)[N]C[N+](=O)[O-] + [CH3]", "bond_dissociation_enthalpy_kj_per_mol": 388}
{"substituent": "chloro", "molecule": "C=CCC(=O)N(C)CCl", "product": "C=CCC(=O)[N]CCl + [CH3]", "bond_dissociation_enthalpy_kj_per_mol": 390}

## Proton affinity

{"substituent": "cyano", "molecule": "N#Cc1cc(Br)on1", "product": "N#Cc1cc(Br)o[nH+]1", "proton_affinity_kj_per_mol": 781}
{"substituent": "formyl", "molecule": "O=Cc1cc(Br)on1", "product": "O=Cc1cc(Br)o[nH+]1", "proton_affinity_kj_per_mol": 812}
{"substituent": "carboxy", "molecule": "O=C(O)c1cc(Br)on1", "product": "O=C(O)c1cc(Br)o[nH+]1", "proton_affinity_kj_per_mol": 828}
{"substituent": "bromo", "molecule": "Brc1cc(Br)on1", "product": "Brc1cc(Br)o[nH+]1", "proton_affinity_kj_per_mol": 828}
{"substituent": "acetyl", "molecule": "CC(=O)c1cc(Br)on1", "product": "CC(=O)c1cc(Br)o[nH+]1", "proton_affinity_kj_per_mol": 830}
{"substituent": "H", "molecule": "Brc1ccno1", "product": "Brc1cc[nH+]o1", "proton_affinity_kj_per_mol": 836}
{"substituent": "hydroxy", "molecule": "Oc1cc(Br)on1", "product": "Oc1cc(Br)o[nH+]1", "proton_affinity_kj_per_mol": 843}
{"substituent": "ethynyl", "molecule": "C#Cc1cc(Br)on1", "product": "C#Cc1cc(Br)o[nH+]1", "proton_affinity_kj_per_mol": 843}
{"substituent": "methoxycarbonyl", "molecule": "COC(=O)c1cc(Br)on1", "product": "COC(=O)c1cc(Br)o[nH+]1", "proton_affinity_kj_per_mol": 843}
{"substituent": "mercapto", "molecule": "Sc1cc(Br)on1", "product": "Sc1cc(Br)o[nH+]1", "proton_affinity_kj_per_mol": 844}
{"substituent": "vinyl", "molecule": "C=Cc1cc(Br)on1", "product": "C=Cc1cc(Br)o[nH+]1", "proton_affinity_kj_per_mol": 860}
{"substituent": "methylthio", "molecule": "CSc1cc(Br)on1", "product": "CSc1cc(Br)o[nH+]1", "proton_affinity_kj_per_mol": 861}
{"substituent": "ethyl", "molecule": "CCc1cc(Br)on1", "product": "CCc1cc(Br)o[nH+]1", "proton_affinity_kj_per_mol": 867}
{"substituent": "hydroxymethyl", "molecule": "OCc1cc(Br)on1", "product": "OCc1cc(Br)o[nH+]1", "proton_affinity_kj_per_mol": 870}
{"substituent": "acetoxy", "molecule": "CC(=O)Oc1cc(Br)on1", "product": "CC(=O)Oc1cc(Br)o[nH+]1", "proton_affinity_kj_per_mol": 873}
{"substituent": "cyclopropyl", "molecule": "Brc1cc(C2CC2)no1", "product": "Brc1cc(C2CC2)[nH+]o1", "proton_affinity_kj_per_mol": 877}
{"substituent": "tert-butyl", "molecule": "CC(C)(C)c1cc(Br)on1", "product": "CC(C)(C)c1cc(Br)o[nH+]1", "proton_affinity_kj_per_mol": 879}
{"substituent": "amino", "molecule": "Nc1cc(Br)on1", "product": "Nc1cc(Br)o[nH+]1", "proton_affinity_kj_per_mol": 881}
{"substituent": "benzyl", "molecule": "Brc1cc(Cc2ccccc2)no1", "product": "Brc1cc(Cc2ccccc2)[nH+]o1", "proton_affinity_kj_per_mol": 884}
{"substituent": "acetamido", "molecule": "CC(=O)Nc1cc(Br)on1", "product": "CC(=O)Nc1cc(Br)o[nH+]1", "proton_affinity_kj_per_mol": 890}